Heats of reaction, calculated (gas phase, 298.15 K, ±0.8 kcal/mol):

reaction                                                                                          type                                                ΔH (kcal/mol)
C=CC1CCC(=O)C(OC(C)=O)C1 + hydrogen chloride, Cl ⇌ CC(=O)OC1CC(C(C)Cl)CCC1=O                      addition of hydrogen chloride to the C=C bond       -16.9
C=CC1CCC(=O)C(OC(C)=O)C1 + chlorine, ClCl ⇌ C=CC1CC(Cl)C(=O)C(OC(C)=O)C1 + hydrogen chloride, Cl  chlorination of a saturated carbon                  -27.3
C=CC1CCC(=O)C(OC(C)=O)C1 + hydrogen cyanide, C#N ⇌ C=CC1CCC(O)(C#N)C(OC(C)=O)C1                   addition of hydrogen cyanide to the carbonyl group  -14.3
C=CC1CCC(=O)C(OC(C)=O)C1 + water, O ⇌ C=CC1CCC(=O)C(O)C1 + acetic acid, CC(=O)O                   hydrolysis of the C(=O)-O bond                      0.5